## Computed tautomers (isolated molecules, 298.15 K, machine-learned potential, ±0.8 kcal/mol)

| tautomer A | tautomer B | ΔH (A to B) (kcal/mol) | ΔG (A to B) (kcal/mol) | B at equilibrium (%) |
| --- | --- | --- | --- | --- |
| CC(=O)C1CCCC(OCc2ccccc2)CC1 | CC(O)=C1CCCC(OCc2ccccc2)CC1 | 9.4 | 9.9 | <1 |
| CC(=O)C1CCCC(OCc2ccccc2)CC1 | C=C(O)C1CCCC(OCc2ccccc2)CC1 | 13.4 | 13.6 | <1 |
| CC(=O)C1CCCC1B(O)OCSc1cnc2c(n1)CCCCC2 | C=C(O)C1CCCC1B(O)OCSc1cnc2c(n1)CCCCC2 | 13.4 | 14.5 | <1 |
| CC(=O)C1CCCCC(C(=O)Nc2cccc3ccncc23)CS1 | CC(O)=C1CCCCC(=C(O)Nc2cccc3ccncc23)CS1 | 22.2 | 22.5 | <1 |
| CC(=O)C1CCCCC(C(=O)Nc2cccc3ccncc23)CS1 | CC(=O)C1CCCCC(=C(O)Nc2cccc3ccncc23)CS1 | 18.4 | 18.3 | <1 |
| CC(=O)C1CCCCC(C(=O)Nc2cccc3ccncc23)CS1 | CC(=O)C1CCCCC(=C(O)N=c2cccc3cc[nH]cc2-3)CS1 | 39.1 | 38.9 | <1 |
| CC(=O)C1CCCCC(C(=O)Nc2cccc3ccncc23)CS1 | CC(O)=C1CCCCC(C(=O)Nc2cccc3ccncc23)CS1 | 4.2 | 4.5 | <1 |
| CC(=O)C1CCCCC(C(=O)Nc2snnc2Br)C1 | CC(=O)C1CCCCC(=C(O)Nc2snnc2Br)C1 | 27.1 | 26.6 | <1 |
| CC(=O)C1CCCCC(C(=O)Nc2snnc2Br)C1 | CC(O)=C1CCCCC(C(=O)Nc2snnc2Br)C1 | 10.5 | 11.1 | <1 |
| CC(=O)C1CCCCC(C(=O)Nc2snnc2Br)C1 | C=C(O)C1CCCCC(=C(O)N=c2s[nH]nc2Br)C1 | 45.4 | 45.5 | <1 |
| CC(=O)C1CCCCC(C(=O)Nc2snnc2Br)C1 | CC(O)=C1CCCCC(=C(O)N=c2s[nH]nc2Br)C1 | 41.8 | 41.7 | <1 |
| CC(=O)C1CCCCC2CSCC21Oc1ccoc1 | CC(O)=C1CCCCC2CSCC12Oc1ccoc1 | 7.9 | 7.9 | <1 |
| CC(=O)C1CCCCC2CSCC21Oc1ccoc1 | C=C(O)C1CCCCC2CSCC21Oc1ccoc1 | 12.5 | 12.8 | <1 |